A relaxed molecule, computed positions (Å). Atoms in no particular order

atom x y z
H1 1.621 -2.100 -0.470
H2 -1.439 -0.833 -0.718
C3 -0.670 0.626 -2.833
H4 0.611 0.393 3.460
H5 3.311 0.159 0.787
H6 -0.300 -1.115 3.510
C7 -0.372 -0.046 3.305
O8 -1.902 -0.064 -3.033
O9 1.318 0.260 0.957
C10 0.065 -0.405 0.835
C11 -0.855 0.201 1.885
H12 -0.004 0.586 -3.688
C13 2.490 -1.544 -0.152
H14 -1.059 0.388 4.030
H15 -1.851 -0.223 1.743
C16 2.422 -0.393 0.517
H17 3.464 -1.930 -0.406
H18 0.894 1.031 -1.356
H19 -2.394 1.790 -2.122
C20 -0.029 0.485 -1.509
C21 -1.928 1.364 -3.002
H22 -0.931 1.271 1.683
H23 -2.152 1.838 -3.950
C24 -0.526 -0.276 -0.538
H25 0.216 -1.466 1.068

SMILES: C=CO[C@H](/C=C/[C@@H]1CO1)CC